Reaction enthalpies from bond strengths, computed (gas phase, 298.15 K, bond dissociation enthalpies in kcal/mol, machine-learned potential, ±0.5 kcal/mol)

CCCCCCCCO + C (methane) -> CCCC (butane) + CCCCCO: ΔH 2.1 kcal/mol
  broken: C-C in CCCCCCCCO 88.1, C-H in C (methane) 104.7
  formed: C-C in CCCC (butane) 89.4, C-H in CCCCCO 101.3

N#CCC=CF + BrBr (bromine) -> N#CCBr + FC=CBr: ΔH 3.0 kcal/mol
  broken: C-C in N#CCC=CF 96.3, Br-Br in BrBr (bromine) 46.0
  formed: C-Br in N#CCBr 58.0, C-Br in FC=CBr 81.3

CSCC=CC(=O)CS + C (methane) -> CSCC=CC(=O)CSC + [H][H] (hydrogen): ΔH 13.2 kcal/mol
  broken: S-H in CSCC=CC(=O)CS 87.6, C-H in C (methane) 104.7
  formed: S-C in CSCC=CC(=O)CSC 75.0, H-H in [H][H] (hydrogen) 104.1

C#CCC(=O)CC=C + O (water) -> C=CCC(=O)CO + C#C (acetylene): ΔH 13.4 kcal/mol
  broken: C-C in C#CCC(=O)CC=C 118.1, O-H in O (water) 118.6
  formed: C-O in C=CCC(=O)CO 90.1, C-H in C#C (acetylene) 133.2